**Calculated electron affinities of radicals (isolated molecules, 298.15 K, ±0.5 kcal/mol)**

radical: anion; electron affinity (kcal/mol)
- [CH2]C(=O)Nc1cc(C)on1: [CH2-]C(=O)Nc1cc(C)on1; 47.6
- CC(=O)[N]c1cc(C)on1: CC(=O)[N-]c1cc(C)on1; 69.6
- [CH2]C(=O)Nc1cc(C2CC2)no1: [CH2-]C(=O)Nc1cc(C2CC2)no1; 51.8
- CC(=O)[N]c1cc(C2CC2)no1: CC(=O)[N-]c1cc(C2CC2)no1; 70.5
- [CH2]C(=O)Nc1cc(C=O)on1: [CH2-]C(=O)Nc1cc(C=O)on1; 56.3
- CC(=O)[N]c1cc(C=O)on1: CC(=O)[N-]c1cc(C=O)on1; 81.5
- [CH2]C(=O)Nc1cc(CO)no1: [CH2-]C(=O)Nc1cc(CO)no1; 55.8
- CC(=O)[N]c1cc(CO)no1: CC(=O)[N-]c1cc(CO)no1; 76.0
- CC(=O)Nc1cc(C[O])no1: CC(=O)Nc1cc(C[O-])no1; 56.5
- [CH2]C(=O)Nc1cc(CO)on1: [CH2-]C(=O)Nc1cc(CO)on1; 51.1
- CC(=O)[N]c1cc(CO)on1: CC(=O)[N-]c1cc(CO)on1; 74.5
- CC(=O)Nc1cc(C[O])on1: CC(=O)Nc1cc(C[O-])on1; 60.3
- [CH2]C(=O)Nc1cc(Cl)no1: [CH2-]C(=O)Nc1cc(Cl)no1; 57.3
- CC(=O)[N]c1cc(Cl)no1: CC(=O)[N-]c1cc(Cl)no1; 78.6